Calculated conformers (gas phase, atoms numbered as in the SMILES, hydrogens last, ±0.004 eV):

C[C@H](O)CCF

conformer	shape	energy above the lowest (eV)
1	C1-C2-O3-H11 -170°; C1-C2-C4-C5 -169°; C2-C4-C5-F6 -61°	0.000
2	C1-C2-O3-H11 158°; C1-C2-C4-C5 175°; C2-C4-C5-F6 59°	0.029
3	C1-C2-O3-H11 48°; C1-C2-C4-C5 60°; C2-C4-C5-F6 -77°	0.060
4	C1-C2-O3-H11 62°; C1-C2-C4-C5 -60°; C2-C4-C5-F6 -58°	0.062
5	C1-C2-O3-H11 -37°; C1-C2-C4-C5 67°; C2-C4-C5-F6 -70°	0.096

C[C@H](O)CCN(C)C

conformer	shape	energy above the lowest (eV)
1	C1-C2-O3-H13 -167°; C1-C2-C4-C5 -175°; C2-C4-C5-N6 -61°; C4-C5-N6-C7 -72°; hydrogen bond O3-H···N6 1.95 Å	0.000
2	C1-C2-O3-H13 -76°; C1-C2-C4-C5 58°; C2-C4-C5-N6 58°; C4-C5-N6-C7 73°; hydrogen bond O3-H···N6 1.99 Å	0.054
3	C1-C2-O3-H13 64°; C1-C2-C4-C5 -174°; C2-C4-C5-N6 63°; C4-C5-N6-C7 70°	0.171
4	C1-C2-O3-H13 58°; C1-C2-C4-C5 -59°; C2-C4-C5-N6 -52°; C4-C5-N6-C7 -66°	0.178

C[C@H](O)CCS

conformer	shape	energy above the lowest (eV)
1	C1-C2-O3-H11 -175°; C1-C2-C4-C5 -164°; C2-C4-C5-S6 -64°; C4-C5-S6-H16 -59°	0.000
2	C1-C2-O3-H11 56°; C1-C2-C4-C5 -180°; C2-C4-C5-S6 -179°; C4-C5-S6-H16 -63°	0.023
3	C1-C2-O3-H11 55°; C1-C2-C4-C5 -178°; C2-C4-C5-S6 176°; C4-C5-S6-H16 65°	0.024
4	C1-C2-O3-H11 -52°; C1-C2-C4-C5 -176°; C2-C4-C5-S6 68°; C4-C5-S6-H16 69°	0.036
5	C1-C2-O3-H11 -68°; C1-C2-C4-C5 48°; C2-C4-C5-S6 60°; C4-C5-S6-H16 58°	0.039